Acidities of O=P(O)(O)Oc1cccc(CF)c1 (computed, gas phase, 298.15 K, ±2 kJ/mol)

ion formed,atom,deprotonation enthalpy (kJ/mol)
O=P([O-])(O)Oc1cccc(CF)c1,O,1338.0